**Deprotonation enthalpies of O=C(O)c1ccc2cc(C(=O)O)oc2c1 (computed, gas phase, 298.15 K, ±0.03 eV)**

| ion formed | atom | deprotonation enthalpy (eV) |
| --- | --- | --- |
| O=C(O)c1ccc2cc(C(=O)[O-])oc2c1 | O | 14.301 |
| O=C([O-])c1ccc2cc(C(=O)O)oc2c1 | O | 14.423 |